# Reaction enthalpies from bond strengths, calculated (isolated molecules, 298.15 K, bond dissociation enthalpies in kJ/mol, ±2 kJ/mol)

O=C(O)C1(S)COOC1 + ClCl (chlorine) → SC1(Cl)COOC1 + O=C(O)Cl
Broken: C-C in O=C(O)C1(S)COOC1 353.7, Cl-Cl in ClCl (chlorine) 242.0
Formed: C-Cl in SC1(Cl)COOC1 319.8, C-Cl in O=C(O)Cl 352.0
ΔH = 595.7 - 671.8 = -76.1 kJ/mol

O=C(O)c1nnc(F)s1 + C (methane) → COC(=O)c1nnc(F)s1 + [H][H] (hydrogen)
Broken: O-H in O=C(O)c1nnc(F)s1 476.1, C-H in C (methane) 438.0
Formed: O-C in COC(=O)c1nnc(F)s1 381.8, H-H in [H][H] (hydrogen) 435.4
ΔH = 914.1 - 817.2 = 96.9 kJ/mol

CC(=O)NC=CCC=O + O (water) → CC(=O)NC=CCO + C=O (formaldehyde)
Broken: C-C in CC(=O)NC=CCC=O 286.6, O-H in O (water) 496.4
Formed: C-O in CC(=O)NC=CCO 328.5, C-H in C=O (formaldehyde) 368.5
ΔH = 783.0 - 697.0 = 86.0 kJ/mol

NCNS(=O)(=O)CO + CCl (chloromethane) → CNS(=O)(=O)CO + NCCl
Broken: N-C in NCNS(=O)(=O)CO 365.4, C-Cl in CCl (chloromethane) 349.7
Formed: N-C in CNS(=O)(=O)CO 374.1, C-Cl in NCCl 342.8
ΔH = 715.1 - 716.9 = -1.8 kJ/mol

COC(=O)C1CC1C=O + O (water) → COC(=O)O + O=CC1CC1 (formylcyclopropane)
Broken: C-C in COC(=O)C1CC1C=O 438.2, O-H in O (water) 496.4
Formed: C-O in COC(=O)O 468.3, C-H in O=CC1CC1 (formylcyclopropane) 458.1
ΔH = 934.6 - 926.4 = 8.2 kJ/mol